Deprotonation enthalpies (calculated, gas phase, 298.15 K, machine-learned potential, ±1.9 kJ/mol)

NC(=O)c1nnns1

ion formed	atom	deprotonation enthalpy (kJ/mol)
[NH-]C(=O)c1nnns1	N	1428.1

SC1C=CC=C1

ion formed	atom	deprotonation enthalpy (kJ/mol)
[S-]C1C=CC=C1	S	1462.1

O=CCNS(=O)(=O)CO

ion formed	atom	deprotonation enthalpy (kJ/mol)
O=C[CH-]NS(=O)(=O)CO	C	1376.2
O=CC[N-]S(=O)(=O)CO	N	1407.0
O=CCNS(=O)(=O)C[O-]	O	1434.0
O=CCNS(=O)(=O)[CH-]O	C	1525.4